**Calculated geometry of CC(C)(C)[C@](N)(O)CN, C6H16N2O (isolated molecules, Å, at the energy minimum)**

25
CC(C)(C)[C@](N)(O)CN
N 0.025 1.451 -1.141
H 2.803 1.840 -0.572
H -1.372 -2.134 1.385
C -2.016 -0.556 -0.677
H -2.158 0.217 1.859
H -0.187 -2.443 0.107
H 1.612 -0.535 -1.785
H -0.481 0.641 2.175
N 2.731 0.835 -0.509
H -2.408 0.401 -1.024
H -1.737 -1.159 -1.540
H 0.819 1.768 -1.685
H 3.607 0.508 -0.129
C -0.491 -1.738 0.877
H -2.827 -1.061 -0.152
H 0.304 -1.669 1.619
H -0.715 1.291 -1.813
H -1.419 1.583 1.009
C -1.241 0.582 1.395
C 0.378 0.187 -0.517
H 1.382 1.200 1.109
C 1.610 0.445 0.357
O 0.734 -0.800 -1.481
C -0.830 -0.374 0.274
H 1.877 -0.481 0.859

Rotational constants (GHz): 2.331, 1.211, 1.184